# Reaction energies, calculated (gas phase, 298.15 K, machine-learned potential, ±0.03 eV)

| reaction | reaction enthalpy (eV) |
| --- | --- |
| CC(=O)C(=O)C(C)(C)CCl + Cl (hydrogen chloride) → CC(=O)C(=O)C(C)(C)C + ClCl (chlorine) | 1.279 |
| CC(=O)C(O)(O)C1CO1 → CC(=O)C(=O)C1CO1 + O (water) | 0.479 |